**Computed bonds broken and formed (isolated molecules, 298.15 K, bond dissociation enthalpies in kJ/mol, machine-learned potential, ±2 kJ/mol)**

CC(C)CC#CCC(N)=O + CCl -> CC + CC(Cl)CC#CCC(N)=O
Broken: C-C in CC(C)CC#CCC(N)=O 377.0, C-Cl in CCl 349.7
Formed: C-C in CC 376.5, C-Cl in CC(Cl)CC#CCC(N)=O 364.6
ΔH = 726.7 - 741.1 = -14.4 kJ/mol

CC(C)CC#CCCN + BrBr -> CC(C)CC#CCBr + NCBr
Broken: C-C in CC(C)CC#CCCN 300.4, Br-Br in BrBr 192.5
Formed: C-Br in CC(C)CC#CCBr 239.0, C-Br in NCBr 285.1
ΔH = 492.9 - 524.1 = -31.2 kJ/mol